Calculated enthalpies of isomers (isolated molecules, 298.15 K, ±0.4 kcal/mol)

**C13H10N4**

| isomer | enthalpy above the lowest of these (kcal/mol) |
| --- | --- |
| C(=N\c1nnc[nH]1)/c1cccc2ccccc12 | 0.0 |
| C(=N/c1nnc[nH]1)/c1cccc2ccccc12 | 6.6 |

**C10H10N2**

| isomer | enthalpy above the lowest of these (kcal/mol) |
| --- | --- |
| NCc1ccnc2ccccc12 | 0.0 |
| CNc1ccc2cnccc2c1 | 0.7 |
| c1ccc(Cc2cnc[nH]2)cc1 | 1.0 |
| N#C[C@@H]1CCNc2ccccc21 | 3.7 |
| CCc1cccc2nnccc12 | 20.7 |
| C#CC(=N)Cc1ccc(N)cc1 | 46.7 |
| C=CCc1nccc(C#CC)n1 | 53.2 |
| CC#CN1C[C@@H]1c1ccncc1 | 76.3 |